Conformers, computed (gas phase, atoms numbered as in the SMILES, hydrogens last, from a machine-learned potential, ±0.1 kcal/mol):

**O=C(OCB(O)O)OC[N+](=O)[O-]**

conformer: shape | ΔE (kcal/mol)
1: O1-C2-O3-C4 1°; C2-O3-C4-B5 175°; O3-C4-B5-O6 179°; C4-B5-O6-H15 179°; C4-B5-O7-H16 0° | 0.00
2: O1-C2-O3-C4 0°; C2-O3-C4-B5 55°; O3-C4-B5-O6 35°; C4-B5-O6-H15 180°; C4-B5-O7-H16 10° | 2.06
3: O1-C2-O3-C4 1°; C2-O3-C4-B5 174°; O3-C4-B5-O6 178°; C4-B5-O6-H15 0°; C4-B5-O7-H16 0° | 2.72

**C#C[C@@H]1CC[C@@H](Cl)[C@H](C)[C@]2(N(C)C)[C@@H](S(C)(=O)=O)CS[C@@]12/C=N/O**

1: C8-C10-N11-C12 -35°; C10-C14-S15-C16 -164°; S20-C21-C22-N23 123°; C22-N23-O24-H49 178° | 0.00
2: C8-C10-N11-C12 -35°; C10-C14-S15-C16 -164°; S20-C21-C22-N23 -26°; C22-N23-O24-H49 -176° | 0.38
3: C8-C10-N11-C12 -34°; C10-C14-S15-C16 85°; S20-C21-C22-N23 123°; C22-N23-O24-H49 178° | 3.20
4: C8-C10-N11-C12 -34°; C10-C14-S15-C16 86°; S20-C21-C22-N23 -26°; C22-N23-O24-H49 -178° | 3.79

**C#C[C@@H]1CC[C@@H](Cl)[C@H](C)[C@]2(N(C)C)[C@H](S(C)(=O)=O)CS[C@@]12/C=N\O**

1: C8-C10-N11-C12 -39°; C10-C14-S15-C16 140°; S20-C21-C22-N23 78°; C22-N23-O24-H49 -179° | 0.00
2: C8-C10-N11-C12 -175°; C10-C14-S15-C16 49°; S20-C21-C22-N23 104°; C22-N23-O24-H49 -176° | 3.81
3: C8-C10-N11-C12 178°; C10-C14-S15-C16 167°; S20-C21-C22-N23 67°; C22-N23-O24-H49 178° | 8.21

**CO/C(CC=O)=N/CBr**

1: C1-O2-C3-C4 -178°; O2-C3-C4-C5 89°; C3-C4-C5-O6 117°; C3-N7-C8-Br9 -84° | 0.00
2: C1-O2-C3-C4 -175°; O2-C3-C4-C5 77°; C3-C4-C5-O6 -6°; C3-N7-C8-Br9 72° | 0.77
3: C1-O2-C3-C4 176°; O2-C3-C4-C5 -92°; C3-C4-C5-O6 -120°; C3-N7-C8-Br9 -177° | 2.84

**C=C(CO/C=C/c1ccccc1)B(O)O**

1: C1-C2-C3-O4 134°; C2-C3-O4-C5 -179°; C3-O4-C5-C6 -1°; C5-C6-C7-C8 8°; C1-C2-B13-O14 15° | 0.00
2: C1-C2-C3-O4 131°; C2-C3-O4-C5 -71°; C3-O4-C5-C6 -179°; C5-C6-C7-C8 22°; C1-C2-B13-O14 15° | 0.68
3: C1-C2-C3-O4 -126°; C2-C3-O4-C5 77°; C3-O4-C5-C6 1°; C5-C6-C7-C8 15°; C1-C2-B13-O14 18° | 6.32
4: C1-C2-C3-O4 -98°; C2-C3-O4-C5 -77°; C3-O4-C5-C6 157°; C5-C6-C7-C8 165°; C1-C2-B13-O14 -164° | 6.59

**CS(=O)(=O)CCCC#N**

1: C1-S2-C5-C6 179°; S2-C5-C6-C7 -77°; C5-C6-C7-C8 -59° | 0.00
2: C1-S2-C5-C6 178°; S2-C5-C6-C7 176°; C5-C6-C7-C8 58° | 0.77
3: C1-S2-C5-C6 -97°; S2-C5-C6-C7 64°; C5-C6-C7-C8 54° | 0.88
4: C1-S2-C5-C6 -73°; S2-C5-C6-C7 -179°; C5-C6-C7-C8 -63° | 1.10
5: C1-S2-C5-C6 -169°; S2-C5-C6-C7 -67°; C5-C6-C7-C8 -173° | 1.33